# Reaction enthalpies from bond strengths, computed (isolated molecules, 298.15 K, bond dissociation enthalpies in kJ/mol, ±1.8 kJ/mol)

CP(C)C1C=C1 + S (hydrogen sulfide) -> SC1C=C1 + CPC; broken C-P in CP(C)C1C=C1 306.1, S-H in S (hydrogen sulfide) 380.5; formed C-S in SC1C=C1 318.9, P-H in CPC 335.3; ΔH 686.6 - 654.2 = 32.4 kJ/mol

CC(Br)CCN + C (methane) -> CC(N)CC(C)Br + [H][H] (hydrogen); broken C-H in CC(Br)CCN 384.9, C-H in C (methane) 438.0; formed C-C in CC(N)CC(C)Br 345.0, H-H in [H][H] (hydrogen) 435.4; ΔH 822.9 - 780.4 = 42.5 kJ/mol

[O-][N+]#CCF + C (methane) -> CCC#[N+][O-] + F (hydrogen fluoride); broken C-F in [O-][N+]#CCF 392.1, C-H in C (methane) 438.0; formed C-C in CCC#[N+][O-] 321.6, F-H in F (hydrogen fluoride) 570.3; ΔH 830.1 - 891.9 = -61.8 kJ/mol

N#CC[SiH2][N+](=O)[O-] + ClCl (chlorine) -> N#CC(Cl)[SiH2][N+](=O)[O-] + Cl (hydrogen chloride); broken C-H in N#CC[SiH2][N+](=O)[O-] 392.8, Cl-Cl in ClCl (chlorine) 242.0; formed C-Cl in N#CC(Cl)[SiH2][N+](=O)[O-] 284.2, H-Cl in Cl (hydrogen chloride) 431.1; ΔH 634.8 - 715.3 = -80.5 kJ/mol